Deprotonation enthalpies of C=COC(=O)CCC#N, calculated (isolated molecules, 298.15 K, ±0.5 kcal/mol):

ion formed,atom,deprotonation enthalpy (kcal/mol)
C=COC(=O)[CH-]CC#N,C,349.7
C=COC(=O)C[CH-]C#N,C,365.7